# Electron affinities of radicals (computed, isolated molecules, 298.15 K, ±0.6 kcal/mol)

| radical | anion | electron affinity (kcal/mol) |
| --- | --- | --- |
| O=S(=O)([C]1CCCCCC1)c1cnc[nH]1 | O=S(=O)(c1cnc[nH]1)[C-]1CCCCCC1 | 48.3 |
| O=C(O)[CH]C(=O)Nc1ccccc1 | O=C(O)[CH-]C(=O)Nc1ccccc1 | 71.8 |
| [O]B(O)CC(O)O | [O-]B(O)CC(O)O | 83.4 |
| O=C(O)CC(=O)[N]c1ccccc1 | O=C(O)CC(=O)[N-]c1ccccc1 | 84.1 |
| O=S(=O)(C1=CN=C[N]1)C1CCCCCC1 | O=S(=O)(c1cnc[n-]1)C1CCCCCC1 | 85.0 |
| [O]C(=O)CC(=O)Nc1ccccc1 | O=C([O-])CC(=O)Nc1ccccc1 | 100.4 |